Proton affinities (computed, isolated molecules, 298.15 K, machine-learned potential, ±3 kJ/mol):

**CCCC(C)(NN)c1nnc(NC)s1**

{"ion_formed": "CCCC(C)(NN)c1[nH+]nc(NC)s1", "atom": "N", "proton_affinity_kj_per_mol": 990.1}
{"ion_formed": "CCCC(C)(NN)c1n[nH+]c(NC)s1", "atom": "N", "proton_affinity_kj_per_mol": 972.1}
{"ion_formed": "CCCC(C)(N[NH3+])c1nnc(NC)s1", "atom": "N", "proton_affinity_kj_per_mol": 966.2}
{"ion_formed": "CCCC(C)([NH2+]N)c1nnc(NC)s1", "atom": "N", "proton_affinity_kj_per_mol": 964.5}
{"ion_formed": "CCCC(C)(NN)c1nnc([NH2+]C)s1", "atom": "N", "proton_affinity_kj_per_mol": 885.7}

**CCCC(CCl)N1CSCCCC1NC(C)=O**

{"ion_formed": "CCCC(CCl)[NH+]1CSCCCC1NC(C)=O", "atom": "N", "proton_affinity_kj_per_mol": 968.9}
{"ion_formed": "CCCC(CCl)N1CSCCCC1NC(C)=[OH+]", "atom": "O", "proton_affinity_kj_per_mol": 926.0}